Distorted molecules, calculated positions (Å) and forces (eV/Å, ±0.009). Atoms in the order of the SMILES, hydrogens last

## c1ccc([C@H]2O[C@H]2[C@H]2CO2)cc1

Energy above the relaxed shape: 6.710 eV

atom x y z Fx Fy Fz
C1 0.446 0.177 -3.133 2.359 -0.457 -0.537
C2 1.282 0.889 -2.311 1.353 3.071 1.658
C3 0.791 1.493 -1.034 5.913 -0.686 -3.375
C4 -0.296 0.948 -0.614 -5.534 -1.014 6.233
C5 -0.765 1.302 0.883 0.080 -10.320 -3.171
O6 -1.927 0.659 1.242 0.639 0.207 2.234
C7 -0.663 0.246 2.106 -2.449 0.185 -8.113
C8 -0.362 -1.145 2.021 0.164 -3.339 -2.526
C9 0.787 -1.698 2.663 -13.752 12.373 6.617
O10 -0.831 -2.282 2.927 3.313 3.173 -0.408
C11 -1.149 0.004 -1.238 -0.610 1.719 -0.149
C12 -0.686 -0.329 -2.480 -1.785 -1.077 -2.351
H13 0.877 -0.054 -4.212 -1.508 -0.037 2.466
H14 2.351 1.147 -2.522 -1.230 -0.211 -0.457
H15 1.527 2.060 -0.387 -1.224 -0.527 -0.914
H16 -0.573 2.191 1.098 1.058 7.809 2.382
H17 -0.670 0.691 2.941 -0.279 3.258 6.281
H18 -0.481 -1.521 0.998 -0.167 0.324 0.166
H19 1.292 -1.117 3.368 -0.213 0.966 1.924
H20 1.318 -2.279 2.415 11.723 -14.534 -7.148
H21 -2.254 -0.067 -0.862 2.601 -0.647 -0.689
H22 -1.281 -0.982 -3.093 -0.456 -0.235 -0.123

## CC(C)c1ccc(OC(F)(F)F)cc1

Energy above the relaxed shape: 0.380 eV

atom x y z Fx Fy Fz
C1 -1.564 -0.269 -2.525 -0.212 -0.528 0.943
C2 -1.900 -0.599 -1.048 1.481 -0.549 -0.517
C3 -2.247 -2.083 -0.926 0.623 0.222 0.197
C4 -0.720 -0.213 -0.137 -2.303 0.056 -1.072
C5 0.477 -0.887 -0.220 0.574 1.469 1.935
C6 1.521 -0.503 0.643 0.762 -1.877 -1.526
C7 1.348 0.506 1.522 0.050 2.009 0.798
O8 2.425 0.904 2.370 -1.221 -0.612 0.327
C9 3.283 1.829 1.940 -0.664 -0.763 -2.088
F10 2.697 2.988 1.594 0.299 -0.361 0.230
F11 3.928 1.369 0.833 -0.132 0.568 0.276
F12 4.157 2.021 2.861 0.893 0.582 1.007
C13 0.150 1.221 1.580 -0.650 -0.068 -0.105
C14 -0.927 0.854 0.732 3.885 -0.845 1.148
H15 -1.342 0.772 -2.620 0.133 0.700 -0.180
H16 -0.697 -0.835 -2.860 -0.046 -0.080 -0.041
H17 -2.426 -0.514 -3.129 -0.107 -0.058 -0.359
H18 -2.752 -0.015 -0.768 -0.516 0.388 0.275
H19 -3.110 -2.291 -1.527 -0.405 -0.291 -0.492
H20 -2.493 -2.356 0.091 0.017 -0.025 0.310
H21 -1.400 -2.707 -1.249 -0.366 0.150 0.007
H22 0.623 -1.684 -0.875 0.153 -1.079 -0.985
H23 2.481 -1.027 0.553 -0.426 0.364 0.257
H24 0.039 2.040 2.290 0.118 -0.219 -0.217
H25 -1.791 1.407 0.809 -1.940 0.844 -0.127

## OCC/N=C/C=C/c1ccccc1

Energy above the relaxed shape: 4.453 eV

atom x y z Fx Fy Fz
O1 3.966 1.127 3.069 3.538 3.935 -6.268
C2 3.055 0.412 3.636 1.828 -4.078 4.996
C3 2.622 -0.712 2.840 0.281 -0.229 -1.537
N4 2.070 -0.123 1.646 2.673 0.718 0.231
C5 1.038 -0.614 1.179 -1.214 -5.440 5.505
C6 0.420 -0.229 0.079 -4.741 3.640 -5.752
C7 -0.870 -0.624 -0.315 3.444 -1.084 4.158
C8 -1.666 -0.195 -1.343 0.506 2.167 -6.412
C9 -2.777 -0.926 -1.682 -0.041 4.674 -4.600
C10 -3.595 -0.471 -2.836 0.165 -0.458 1.617
C11 -3.303 0.506 -3.716 4.653 0.166 0.917
C12 -1.960 1.054 -3.671 2.012 0.469 3.189
C13 -1.150 0.824 -2.540 -1.026 -2.657 3.084
H14 3.690 1.315 2.061 0.725 -0.711 3.379
H15 3.579 -0.028 4.602 -0.968 0.524 -1.442
H16 2.356 1.009 4.032 -3.621 1.860 1.211
H17 3.494 -1.339 2.606 -0.100 0.308 -0.257
H18 1.942 -1.331 3.339 -1.368 -0.969 0.819
H19 0.521 -1.532 1.869 0.939 1.948 -1.981
H20 0.809 0.726 -0.380 -0.065 -1.330 0.174
H21 -1.284 -1.423 0.351 0.172 0.531 -0.755
H22 -3.316 -1.319 -0.962 -2.174 -3.012 3.309
H23 -4.601 -0.779 -2.884 -0.955 -0.950 0.135
H24 -3.817 0.882 -4.510 -2.259 0.391 -1.728
H25 -1.467 1.840 -4.248 -0.990 -0.382 -0.758
H26 -0.126 1.203 -2.243 -1.417 -0.029 -1.235